**Geometry, calculated (isolated molecules, Å, at the energy minimum)**

12
C3H4N2O2S
C -0.09 -0.51 0.40
C 1.07 -1.68 -1.22
C -0.69 1.44 0.63
N -1.14 0.88 1.72
H 1.90 -0.99 -1.19
H -1.58 3.38 1.39
O -0.72 -0.48 1.56
N -0.02 0.62 -0.24
H 0.38 -1.39 -2.01
H 1.41 -2.70 -1.35
O 0.39 -1.68 0.05
S -0.91 3.13 0.26

Structure: COc1nc(S)no1

44
C16H23N3S2
N 1.16 1.68 0.80
C 1.03 -0.65 1.43
H -1.51 -1.48 -0.47
C -3.59 2.68 -2.37
H 4.61 -2.58 1.10
H -2.90 -1.91 1.59
C 0.20 0.61 1.10
H 1.84 0.36 3.12
N -2.66 1.96 -1.74
H 2.20 -3.19 1.12
H -2.83 -0.39 -0.18
C 3.85 -1.82 0.93
H 4.24 -1.10 0.21
C 2.49 1.28 1.29
C -1.99 -1.30 1.60
C -0.84 -2.20 2.01
C -1.85 -0.69 0.20
H -2.25 2.93 -5.46
H 3.17 1.04 0.47
H -1.52 1.43 0.17
N 0.35 -1.47 2.42
H 0.62 -1.84 -0.32
C -2.36 2.66 -4.42
C 1.49 -1.38 0.17
H 1.88 -0.65 -0.55
H 1.02 -2.09 2.85
C 2.21 0.04 2.14
S 3.61 -1.02 2.53
C 2.56 -2.44 0.41
H -2.14 -0.52 2.35
H -4.28 3.64 -4.16
C -3.49 3.06 -3.70
H -0.65 -2.91 1.18
H 2.77 -2.96 -0.53
H 2.96 2.06 1.88
S -0.32 0.64 -1.66
C -1.59 1.59 -2.43
H 1.19 1.86 -0.20
H -0.31 0.86 2.04
H -4.45 2.97 -1.78
C -1.39 1.92 -3.78
H -0.50 1.60 -4.29
H -1.14 -2.80 2.87
C -0.92 0.52 0.06

Structure: c1ccc(S[C@H]2CCCN[C@]34CCCS[C@H]3CN[C@@H]24)nc1

44
C16H23N3S2
H 2.24 0.74 3.21
N -0.73 2.43 1.08
C 0.30 0.47 -1.45
H -0.45 2.80 1.98
C 0.24 0.40 3.89
H -1.25 -1.38 -0.20
S -0.10 -0.46 -2.96
C 0.70 1.88 -1.93
H 1.16 3.88 -1.42
C -0.39 1.02 0.96
H -3.07 -1.06 1.27
H -0.31 -2.82 -4.45
H 1.02 -3.89 0.12
H 0.78 -5.75 -1.49
C -2.48 -0.21 0.92
C 0.20 -4.43 -3.11
C 0.73 -3.70 -0.90
H 0.36 -0.68 3.91
C -0.01 -3.11 -3.45
H -3.14 0.65 0.76
C 0.59 -4.74 -1.80
C -0.85 0.59 -0.47
H -0.09 2.23 -2.61
C -0.32 3.32 -0.01
H 1.80 1.18 0.85
N -1.79 -0.53 -0.34
H -1.17 3.46 -0.69
S -1.50 0.76 3.51
C 1.03 0.67 1.43
C 0.90 2.97 -0.87
H 0.42 0.78 4.90
H 1.76 2.75 -0.24
H 1.15 -0.05 -1.00
H 0.08 -5.21 -3.84
N 0.52 -2.41 -1.21
H -0.15 4.30 0.45
H -1.48 1.41 -0.83
H -0.79 -0.82 1.97
H 1.20 -0.40 1.29
H 1.61 1.80 -2.53
C -1.31 0.13 1.83
C 1.23 1.03 2.91
C 0.16 -2.12 -2.46
H 1.19 2.12 3.03

Structure: c1ccc(S[C@H]2CCCN[C@@]34CCCS[C@H]3CN[C@H]24)nc1

25
C8H13NO3
H -1.26 2.29 1.47
O 1.46 0.10 0.10
H 2.02 0.02 -1.82
H 0.41 1.88 -1.82
C -1.94 -0.70 -2.18
H 0.21 -1.46 0.64
C 0.07 0.85 -1.76
C 2.49 -0.37 2.59
H 3.13 0.01 1.81
H -1.82 -1.18 -3.16
N -0.48 1.66 1.43
C 1.22 -0.66 2.34
H -1.75 1.45 -2.55
C -0.71 0.36 1.20
H 2.91 -0.52 3.58
H -3.00 -0.47 -2.08
H -1.80 -1.29 -0.35
C -1.18 0.60 -2.17
O -1.55 -1.65 -1.21
H 0.57 -1.05 3.12
C 0.55 -0.49 1.01
H 0.44 2.02 1.30
O -1.83 -0.14 1.18
C 1.09 -0.12 -1.27
H 0.75 -1.15 -1.40

Structure: C=C[C@H](OC/C=C\CO)C(N)=O

19
C7H8F3N
H 0.71 0.78 -1.37
H 3.49 2.93 0.33
H -0.69 -0.56 1.94
F -1.85 0.14 -2.02
N 0.05 -0.68 0.03
H 0.91 -0.92 -1.84
C 0.05 -0.13 1.28
H -0.86 -2.13 -1.16
H 0.68 1.04 2.86
C 2.73 2.32 0.74
H 1.97 -0.20 -0.62
C -2.24 -0.53 -0.93
C 0.96 -0.22 -1.01
C -1.12 -1.41 -0.38
H -1.54 -1.95 0.47
C 0.84 0.83 1.81
F -2.66 0.36 -0.03
C 1.86 1.61 1.19
F -3.28 -1.29 -1.28

Structure: C#C/C=C\N(C)CC(F)(F)F

18
C6H7ClN2O2
C -0.02 3.44 0.82
Cl 0.91 -3.54 1.39
C 0.10 -1.15 -0.67
H -0.28 -1.05 1.46
H -0.55 -4.29 -0.28
H 0.04 4.50 0.64
C -0.10 -0.51 0.54
C 0.38 -0.34 -1.77
O 0.23 2.83 -0.45
C 0.19 1.49 -0.48
H -1.01 3.17 1.18
H 0.72 3.13 1.55
N -0.06 0.83 0.63
O 0.06 -2.50 -0.90
H 0.56 -0.79 -2.74
H -1.23 -2.91 0.65
N 0.42 0.98 -1.69
C -0.35 -3.31 0.14

Structure: COc1ncc(OCCl)cn1